# Calculated reaction enthalpies from bond strengths (isolated molecules, 298.15 K, bond dissociation enthalpies in kJ/mol, machine-learned potential, ±2 kJ/mol)

CS(=O)C=CC=C=O + methane (C) -> CC=C=O + C=CS(C)=O: ΔH 39 kJ/mol
  broken: C-C in CS(=O)C=CC=C=O 450, C-H in methane (C) 438
  formed: C-C in CC=C=O 386, C-H in C=CS(C)=O 463

CC(C)C(O)C(=O)OCS(C)(=O)=O + chloromethane (CCl) -> dimethyl sulfone (CS(C)(=O)=O) + CC(C)C(O)C(=O)OCCl: ΔH -10 kJ/mol
  broken: S-C in CC(C)C(O)C(=O)OCS(C)(=O)=O 281, C-Cl in chloromethane (CCl) 350
  formed: S-C in dimethyl sulfone (CS(C)(=O)=O) 302, C-Cl in CC(C)C(O)C(=O)OCCl 339